Proton affinities (calculated, isolated molecules, 298.15 K, machine-learned potential, ±2 kJ/mol):

O=C(CCCl)ON=Cc1ccc([N+](=O)[O-])cc1

ion formed: atom | proton affinity (kJ/mol)
- O=C(CCCl)O[NH+]=Cc1ccc([N+](=O)[O-])cc1: N | 858
- O=[N+]([O-])c1ccc(C=NOC(=[OH+])CCCl)cc1: O | 842
- O=C(CCCl)[OH+]N=Cc1ccc([N+](=O)[O-])cc1: O | 752

O=C(CCCl)ON=Cc1ccco1

- O=C(CCCl)O[NH+]=Cc1ccco1: N | 899
- [OH+]=C(CCCl)ON=Cc1ccco1: O | 870
- O=C(CCCl)[OH+]N=Cc1ccco1: O | 771

O=C(CCCl)ON=Cc1ccncc1

- O=C(CCCl)ON=Cc1cc[nH+]cc1: N | 932
- O=C(CCCl)O[NH+]=Cc1ccncc1: N | 863
- [OH+]=C(CCCl)ON=Cc1ccncc1: O | 848
- O=C(CCCl)[OH+]N=Cc1ccncc1: O | 757